**Vibrations (calculated, isolated molecules, harmonic)**

**C=C(C)[C@@H](O)[C@@H](O)Cc1ccc(Cl)cc1, C12H15ClO2**

Harmonic vibrations (cm^-1): 28, 46, 51, 89, 111, 128, 177, 208, 246, 259, 270, 294, 308, 316, 366, 376, 415, 420, 451, 457, 482, 539, 588, 643, 675, 682, 731, 748, 810, 826, 843, 852, 887, 932, 962, 971, 983, 1004, 1036, 1050, 1062, 1075, 1083, 1117, 1120, 1124, 1184, 1198, 1224, 1237, 1291, 1306, 1321, 1333, 1345, 1358, 1396, 1405, 1420, 1433, 1449, 1463, 1482, 1492, 1506, 1532, 1620, 1648, 1695, 2995, 3030, 3044, 3052, 3101, 3114, 3132, 3137, 3176, 3186, 3211, 3212, 3227, 3804, 3841
Zero-point energy: 155.0 kcal/mol
Entropy at 298.15 K (vibrations below 60 cm^-1 counted as 60): 515.3 J/(mol K)
Rotational constants (GHz): 1.112, 0.252, 0.233

**C=C(C)[C@@H](O)[C@H](O)Cc1ccc(Cl)cc1, C12H15ClO2**

Harmonic vibrations (cm^-1): 26, 46, 54, 90, 116, 128, 169, 193, 239, 251, 280, 312, 320, 328, 363, 384, 391, 419, 457, 489, 500, 525, 572, 618, 643, 670, 740, 750, 800, 841, 848, 865, 902, 934, 960, 966, 987, 993, 1037, 1039, 1063, 1070, 1078, 1105, 1119, 1128, 1199, 1216, 1228, 1231, 1285, 1312, 1324, 1330, 1339, 1372, 1382, 1412, 1423, 1436, 1449, 1462, 1477, 1490, 1506, 1532, 1619, 1646, 1701, 3006, 3036, 3042, 3049, 3096, 3101, 3133, 3138, 3180, 3203, 3209, 3217, 3228, 3799, 3844
Zero-point energy: 155.0 kcal/mol
Entropy at 298.15 K (vibrations below 60 cm^-1 counted as 60): 515.1 J/(mol K)
Rotational constants (GHz): 0.999, 0.274, 0.247

**C[C@@H]1CCc2ccoc2C1, C9H12O**

Harmonic vibrations (cm^-1): 90, 175, 240, 245, 271, 285, 369, 396, 449, 503, 613, 644, 678, 741, 750, 810, 859, 882, 910, 930, 946, 965, 1030, 1061, 1070, 1120, 1142, 1154, 1166, 1180, 1240, 1254, 1264, 1285, 1327, 1336, 1365, 1382, 1405, 1415, 1465, 1486, 1496, 1501, 1506, 1506, 1547, 1680, 3007, 3014, 3023, 3024, 3028, 3070, 3071, 3077, 3101, 3110, 3252, 3289
Zero-point energy: 120.4 kcal/mol
Entropy at 298.15 K (vibrations below 60 cm^-1 counted as 60): 375.1 J/(mol K)
Rotational constants (GHz): 2.980, 1.013, 0.784

**C=Cc1cc(CN)no1, C6H8N2O**

Harmonic vibrations (cm^-1): 57, 79, 148, 182, 241, 258, 344, 448, 478, 572, 615, 682, 738, 754, 824, 860, 946, 948, 991, 1006, 1008, 1013, 1047, 1083, 1148, 1184, 1304, 1318, 1332, 1408, 1436, 1480, 1511, 1528, 1612, 1663, 1700, 3028, 3080, 3163, 3191, 3261, 3283, 3507, 3595
Zero-point energy: 85.9 kcal/mol
Entropy at 298.15 K (vibrations below 60 cm^-1 counted as 60): 384.6 J/(mol K)
Rotational constants (GHz): 5.273, 0.895, 0.791

**CC(=O)NCC(=O)CBr, C5H8BrNO2**

Harmonic vibrations (cm^-1): 28, 40, 56, 78, 96, 130, 255, 316, 361, 413, 434, 454, 608, 622, 663, 711, 838, 857, 909, 999, 1029, 1062, 1106, 1147, 1218, 1236, 1273, 1306, 1400, 1408, 1460, 1468, 1481, 1492, 1544, 1740, 1786, 3061, 3079, 3110, 3134, 3146, 3153, 3198, 3667
Zero-point energy: 82.3 kcal/mol
Entropy at 298.15 K (vibrations below 60 cm^-1 counted as 60): 440.8 J/(mol K)
Rotational constants (GHz): 3.149, 0.453, 0.447

**CC(=O)OC/C=N/CF, C5H8FNO2**

Harmonic vibrations (cm^-1): 59, 62, 81, 101, 202, 208, 249, 266, 319, 420, 567, 604, 651, 766, 814, 883, 929, 1015, 1038, 1071, 1078, 1098, 1115, 1144, 1273, 1294, 1313, 1380, 1402, 1417, 1426, 1473, 1482, 1488, 1506, 1749, 1811, 3063, 3066, 3075, 3095, 3117, 3130, 3142, 3181
Zero-point energy: 83.8 kcal/mol
Entropy at 298.15 K (vibrations below 60 cm^-1 counted as 60): 412.6 J/(mol K)
Rotational constants (GHz): 3.390, 0.820, 0.760